Electron affinities of radicals, computed (isolated molecules, 298.15 K, ±2 kJ/mol)

radical	anion	electron affinity (kJ/mol)
[CH2]C(=O)NCNS(=O)(=O)CC(=O)OC	[CH2-]C(=O)NCNS(=O)(=O)CC(=O)OC	224.8
COC(=O)[CH]S(=O)(=O)NCCc1ccccc1	COC(=O)[CH-]S(=O)(=O)NCCc1ccccc1	293.3
COC(=O)CS(=O)(=O)NC[O]	COC(=O)CS(=O)(=O)NC[O-]	297.9
COC(=O)[CH]S(=O)(=O)NCF	COC(=O)[CH-]S(=O)(=O)NCF	302.6
COC(=O)[CH]S(=O)(=O)NCC1CC1	COC(=O)[CH-]S(=O)(=O)NCC1CC1	303.0
COC(=O)[CH]S(=O)(=O)NCCN	COC(=O)[CH-]S(=O)(=O)NCCN	303.0
COC(=O)[CH]S(=O)(=O)NCCl	COC(=O)[CH-]S(=O)(=O)NCCl	309.7
COC(=O)[CH]S(=O)(=O)NCO	COC(=O)[CH-]S(=O)(=O)NCO	311.9
COC(=O)CS(=O)(=O)[N]CC1CC1	COC(=O)CS(=O)(=O)[N-]CC1CC1	312.5
COC(=O)[CH]S(=O)(=O)NCNC(C)=O	COC(=O)[CH-]S(=O)(=O)NCNC(C)=O	320.5
COC(=O)CS(=O)(=O)[N]CCc1ccccc1	COC(=O)CS(=O)(=O)[N-]CCc1ccccc1	324.2
COC(=O)CS(=O)(=O)[N]CCN	COC(=O)CS(=O)(=O)[N-]CCN	325.6
COC(=O)[CH]S(=O)(=O)NCCO	COC(=O)[CH-]S(=O)(=O)NCCO	325.8
COC(=O)CS(=O)(=O)[N]CCO	COC(=O)CS(=O)(=O)[N-]CCO	337.5
COC(=O)CS(=O)(=O)NC[N]C(C)=O	COC(=O)CS(=O)(=O)NC[N-]C(C)=O	345.3
COC(=O)CS(=O)(=O)[N]CO	COC(=O)CS(=O)(=O)[N-]CO	346.8
COC(=O)CS(=O)(=O)[N]CNC(C)=O	COC(=O)CS(=O)(=O)[N-]CNC(C)=O	359.3
COC(=O)CS(=O)(=O)[N]CF	COC(=O)CS(=O)(=O)[N-]CF	363.0